# Computed conformers (isolated molecules, atoms numbered as in the SMILES, hydrogens last, machine-learned potential, ±0.4 kJ/mol)

## C=CO[C@@H](/C=C/C(C)C)c1ccc(N)cc1

conformer	shape	relative energy (kJ/mol)
1	C1-C2-O3-C4 3°; C2-O3-C4-C5 161°; O3-C4-C5-C6 128°; C5-C6-C7-C8 -3°; O3-C4-C10-C11 145°	0.00
2	C1-C2-O3-C4 3°; C2-O3-C4-C5 165°; O3-C4-C5-C6 -122°; C5-C6-C7-C8 -120°; O3-C4-C10-C11 151°	0.25
3	C1-C2-O3-C4 3°; C2-O3-C4-C5 165°; O3-C4-C5-C6 -125°; C5-C6-C7-C8 119°; O3-C4-C10-C11 -32°	1.15
4	C1-C2-O3-C4 -7°; C2-O3-C4-C5 81°; O3-C4-C5-C6 7°; C5-C6-C7-C8 123°; O3-C4-C10-C11 110°	3.76
5	C1-C2-O3-C4 0°; C2-O3-C4-C5 77°; O3-C4-C5-C6 -129°; C5-C6-C7-C8 2°; O3-C4-C10-C11 -38°	3.95

## C=CO[C@@H](/C=C\C(C)C)c1ccc(N)cc1

conformer	shape	relative energy (kJ/mol)
1	C1-C2-O3-C4 4°; C2-O3-C4-C5 165°; O3-C4-C5-C6 -134°; C5-C6-C7-C8 126°; O3-C4-C10-C11 151°	0.00
2	C1-C2-O3-C4 0°; C2-O3-C4-C5 75°; O3-C4-C5-C6 -141°; C5-C6-C7-C8 131°; O3-C4-C10-C11 138°	0.82
3	C1-C2-O3-C4 -1°; C2-O3-C4-C5 73°; O3-C4-C5-C6 -156°; C5-C6-C7-C8 133°; O3-C4-C10-C11 -56°	1.70
4	C1-C2-O3-C4 -3°; C2-O3-C4-C5 72°; O3-C4-C5-C6 58°; C5-C6-C7-C8 116°; O3-C4-C10-C11 -169°	6.50
5	C1-C2-O3-C4 -176°; C2-O3-C4-C5 70°; O3-C4-C5-C6 -123°; C5-C6-C7-C8 -120°; O3-C4-C10-C11 2°	6.53

## C=CO[C@@H](/C=C\C(F)(F)F)C(C)=O

conformer	shape	relative energy (kJ/mol)
1	C1-C2-O3-C4 -1°; C2-O3-C4-C5 77°; O3-C4-C5-C6 -147°; C5-C6-C7-F8 89°; O3-C4-C11-C12 39°	0.00
2	C1-C2-O3-C4 3°; C2-O3-C4-C5 170°; O3-C4-C5-C6 -151°; C5-C6-C7-F8 6°; O3-C4-C11-C12 -35°	0.02
3	C1-C2-O3-C4 4°; C2-O3-C4-C5 166°; O3-C4-C5-C6 11°; C5-C6-C7-F8 174°; O3-C4-C11-C12 -28°	2.57
4	C1-C2-O3-C4 0°; C2-O3-C4-C5 171°; O3-C4-C5-C6 -136°; C5-C6-C7-F8 -25°; O3-C4-C11-C12 158°	4.00
5	C1-C2-O3-C4 -2°; C2-O3-C4-C5 74°; O3-C4-C5-C6 40°; C5-C6-C7-F8 157°; O3-C4-C11-C12 17°	5.53

## C=CO[C@@H](/C=C\C(F)(F)F)CCl

conformer	shape	relative energy (kJ/mol)
1	C1-C2-O3-C4 0°; C2-O3-C4-C5 74°; O3-C4-C5-C6 -149°; C5-C6-C7-F8 -154°; O3-C4-C11-Cl12 -67°	0.00
2	C1-C2-O3-C4 -2°; C2-O3-C4-C5 160°; O3-C4-C5-C6 -145°; C5-C6-C7-F8 93°; O3-C4-C11-Cl12 -64°	4.09
3	C1-C2-O3-C4 -165°; C2-O3-C4-C5 69°; O3-C4-C5-C6 -134°; C5-C6-C7-F8 -52°; O3-C4-C11-Cl12 -67°	6.01
4	C1-C2-O3-C4 151°; C2-O3-C4-C5 164°; O3-C4-C5-C6 -146°; C5-C6-C7-F8 -30°; O3-C4-C11-Cl12 -64°	8.79

## C=CO[C@@H](/C=C/C(F)(F)F)c1ccco1

conformer	shape	relative energy (kJ/mol)
1	C1-C2-O3-C4 3°; C2-O3-C4-C5 165°; O3-C4-C5-C6 0°; C5-C6-C7-F8 122°; O3-C4-C11-C12 -39°	0.00
2	C1-C2-O3-C4 0°; C2-O3-C4-C5 162°; O3-C4-C5-C6 0°; C5-C6-C7-F8 -120°; O3-C4-C11-C12 121°	1.59
3	C1-C2-O3-C4 -8°; C2-O3-C4-C5 83°; O3-C4-C5-C6 2°; C5-C6-C7-F8 -1°; O3-C4-C11-C12 -1°	3.23
4	C1-C2-O3-C4 -1°; C2-O3-C4-C5 76°; O3-C4-C5-C6 -139°; C5-C6-C7-F8 122°; O3-C4-C11-C12 -6°	4.49
5	C1-C2-O3-C4 0°; C2-O3-C4-C5 80°; O3-C4-C5-C6 125°; C5-C6-C7-F8 0°; O3-C4-C11-C12 -26°	7.05

## C=CO[C@@H](/C=C\C(F)(F)F)c1ccco1

conformer	shape	relative energy (kJ/mol)
1	C1-C2-O3-C4 0°; C2-O3-C4-C5 75°; O3-C4-C5-C6 -145°; C5-C6-C7-F8 93°; O3-C4-C11-C12 112°	0.00
2	C1-C2-O3-C4 -1°; C2-O3-C4-C5 77°; O3-C4-C5-C6 -145°; C5-C6-C7-F8 -134°; O3-C4-C11-C12 -2°	1.55
3	C1-C2-O3-C4 3°; C2-O3-C4-C5 165°; O3-C4-C5-C6 -139°; C5-C6-C7-F8 105°; O3-C4-C11-C12 -31°	2.40
4	C1-C2-O3-C4 -166°; C2-O3-C4-C5 73°; O3-C4-C5-C6 -128°; C5-C6-C7-F8 66°; O3-C4-C11-C12 113°	4.54